Enthalpies of isomers, calculated (isolated molecules, 298.15 K):

**C8H9NS (±0.009 eV)**

isomer: relative enthalpy (eV)
S[C@H]1N[C@@H]1c1ccccc1: 0.086
S[C@H]1N[C@H]1c1ccccc1: 0.000

**C5H13NSi (±0.007 eV)**

CC(C)C/N=C\[SiH3]: 0.086
CC(C)C/N=C/[SiH3]: 0.000

**C9H10N2O3 (±0.03 eV)**

COc1ccc([C@H]2N[C@@H]2[N+](=O)[O-])cc1: 4.578
COC(=O)c1nc(O)cc(C2CC2)n1: 0.934
N=C(CC(=O)O)OCc1ccncc1: 0.457
COC(=O)c1cncc(NC(C)=O)c1: 0.000

**C5H9BrO4 (±0.009 eV)**

O=C(O)C[C@H](O)[C@H](O)CBr: 0.005
O=C(O)C[C@H](O)[C@@H](O)CBr: 0.000

**C6H11NO (±0.008 eV)**

C=C(O)/C=C\N(C)C: 0.067
C=C(O)/C=C/N(C)C: 0.000

**C11H11ClO (±0.01 eV)**

CC(=O)/C=C\c1cccc(CCl)c1: 0.198
CC(=O)/C=C/c1cccc(CCl)c1: 0.000